Bond lengths and angles (calculated, isolated molecules, atoms numbered as in the SMILES, hydrogens last):

CCc1ccc(OCNO)cc1

| bond | length (Å) |
| --- | --- |
| C1-C2 | 1.528 |
| C2-C3 | 1.504 |
| C3:C4 | 1.399 |
| C4:C5 | 1.383 |
| C5:C6 | 1.396 |
| C6-O7 | 1.363 |
| O7-C8 | 1.419 |
| C8-N9 | 1.426 |
| N9-O10 | 1.433 |
| C6:C11 | 1.391 |
| C11:C12 | 1.396 |
| C12:C3 | 1.388 |

| angle | value (degrees) |
| --- | --- |
| C1-C2-C3 | 112.2 |
| C2-C3-C4 | 120.7 |
| C2-C3-C12 | 121.5 |
| C4-C3-C12 | 117.7 |
| C3-C4-C5 | 121.4 |
| C4-C5-C6 | 120.0 |
| C5-C6-O7 | 115.8 |
| C5-C6-C11 | 119.7 |
| O7-C6-C11 | 124.5 |
| C6-O7-C8 | 117.1 |
| O7-C8-N9 | 110.3 |
| C8-N9-O10 | 108.4 |
| C6-C11-C12 | 119.4 |
| C11-C12-C3 | 121.8 |

C=C[C@H](OC(=O)C[SiH3])C(N)=O

| bond | length (Å) |
| --- | --- |
| C1=C2 | 1.331 |
| C2-C3 | 1.488 |
| C3-O4 | 1.453 |
| O4-C5 | 1.343 |
| C5=O6 | 1.210 |
| C5-C7 | 1.491 |
| C7-Si8 | 1.888 |
| C3-C9 | 1.535 |
| C9-N10 | 1.353 |
| C9=O11 | 1.214 |

| angle | value (degrees) |
| --- | --- |
| C1-C2-C3 | 122.1 |
| C2-C3-O4 | 107.2 |
| C2-C3-C9 | 111.8 |
| O4-C3-C9 | 107.9 |
| C3-O4-C5 | 116.8 |
| O4-C5-O6 | 123.8 |
| O4-C5-C7 | 111.2 |
| O6-C5-C7 | 125.0 |
| C5-C7-Si8 | 111.1 |
| C3-C9-N10 | 113.9 |
| C3-C9-O11 | 121.9 |
| N10-C9-O11 | 124.1 |

CC(=O)CC(=O)CCC(=O)CCO

| bond | length (Å) |
| --- | --- |
| C1-C2 | 1.501 |
| C2=O3 | 1.210 |
| C2-C4 | 1.525 |
| C4-C5 | 1.519 |
| C5=O6 | 1.212 |
| C5-C7 | 1.507 |
| C7-C8 | 1.515 |
| C8-C9 | 1.514 |
| C9=O10 | 1.215 |
| C9-C11 | 1.506 |
| C11-C12 | 1.517 |
| C12-O13 | 1.414 |

| angle | value (degrees) |
| --- | --- |
| C1-C2-O3 | 123.3 |
| C1-C2-C4 | 116.1 |
| O3-C2-C4 | 120.5 |
| C2-C4-C5 | 106.8 |
| C4-C5-O6 | 121.1 |
| C4-C5-C7 | 116.4 |
| O6-C5-C7 | 122.5 |
| C5-C7-C8 | 111.4 |
| C7-C8-C9 | 111.4 |
| C8-C9-O10 | 120.8 |
| C8-C9-C11 | 117.2 |
| O10-C9-C11 | 122.0 |
| C9-C11-C12 | 112.6 |
| C11-C12-O13 | 112.0 |

NCN(C(=O)NC1CC1)c1cc(Br)c(OB(O)O)c(N)c1/C=N/O

| bond | length (Å) |
| --- | --- |
| N1-C2 | 1.438 |
| C2-N3 | 1.472 |
| N3-C4 | 1.379 |
| C4=O5 | 1.222 |
| C4-N6 | 1.368 |
| N6-C7 | 1.427 |
| C7-C8 | 1.499 |
| C8-C9 | 1.504 |
| N3-C10 | 1.419 |
| C10:C11 | 1.384 |
| C11:C12 | 1.393 |
| C12-Br13 | 1.880 |
| C12:C14 | 1.380 |
| C14-O15 | 1.366 |
| O15-B16 | 1.375 |
| B16-O17 | 1.362 |
| B16-O18 | 1.361 |
| C14:C19 | 1.408 |
| C19-N20 | 1.364 |
| C19:C21 | 1.411 |
| C21-C22 | 1.455 |
| C22=N23 | 1.284 |
| N23-O24 | 1.399 |
| C9-C7 | 1.495 |
| C21:C10 | 1.415 |

| angle | value (degrees) |
| --- | --- |
| N1-C2-N3 | 116.4 |
| C2-N3-C4 | 116.6 |
| C2-N3-C10 | 120.0 |
| C4-N3-C10 | 123.4 |
| N3-C4-O5 | 121.2 |
| N3-C4-N6 | 115.9 |
| O5-C4-N6 | 122.9 |
| C4-N6-C7 | 120.2 |
| N6-C7-C8 | 116.6 |
| N6-C7-C9 | 118.0 |
| C8-C7-C9 | 60.3 |
| C7-C8-C9 | 59.7 |
| C8-C9-C7 | 60.0 |
| N3-C10-C11 | 118.3 |

C#Cc1noc(C(=O)Cc2[nH]nnc2[P@](C)[C@](N)(Cl)SC)n1

| bond | length (Å) |
| --- | --- |
| C1#C2 | 1.204 |
| C2-C3 | 1.421 |
| C3:N4 | 1.311 |
| N4:O5 | 1.392 |
| O5:C6 | 1.332 |
| C6-C7 | 1.498 |
| C7=O8 | 1.204 |
| C7-C9 | 1.521 |
| C9-C10 | 1.490 |
| C10:N11 | 1.349 |
| N11:N12 | 1.338 |
| N12:N13 | 1.300 |
| N13:C14 | 1.371 |
| C14-P15 | 1.810 |
| P15-C16 | 1.824 |
| P15-C17 | 1.880 |
| C17-N18 | 1.424 |
| C17-Cl19 | 1.851 |
| C17-S20 | 1.800 |
| S20-C21 | 1.803 |
| C6:N22 | 1.294 |
| N22:C3 | 1.378 |
| C14:C10 | 1.381 |

| angle | value (degrees) |
| --- | --- |
| C1-C2-C3 | 179.1 |
| C2-C3-N4 | 122.0 |
| C2-C3-N22 | 123.6 |
| N4-C3-N22 | 114.4 |
| C3-N4-O5 | 103.4 |
| N4-O5-C6 | 106.4 |
| O5-C6-C7 | 118.8 |
| O5-C6-N22 | 114.2 |
| C7-C6-N22 | 126.8 |
| C6-C7-O8 | 119.8 |
| C6-C7-C9 | 117.5 |
| O8-C7-C9 | 122.4 |
| C7-C9-C10 | 117.3 |
| C9-C10-N11 | 123.5 |

CN(c1ccccc1)[C@H]1C[C@H]1[C@H](O)[C@H]1CN[C@H]2CC[C@H]12

| bond | length (Å) |
| --- | --- |
| C1-N2 | 1.458 |
| N2-C3 | 1.412 |
| C3:C4 | 1.402 |
| C4:C5 | 1.389 |
| C5:C6 | 1.389 |
| C6:C7 | 1.389 |
| C7:C8 | 1.390 |
| N2-C9 | 1.441 |
| C9-C10 | 1.501 |
| C10-C11 | 1.501 |
| C11-C12 | 1.517 |
| C12-O13 | 1.417 |
| C12-C14 | 1.512 |
| C14-C15 | 1.571 |
| C15-N16 | 1.510 |
| N16-C17 | 1.449 |
| C17-C18 | 1.549 |
| C18-C19 | 1.570 |
| C19-C20 | 1.553 |
| C8:C3 | 1.401 |
| C11-C9 | 1.506 |
| C20-C14 | 1.515 |
| C20-C17 | 1.497 |

| angle | value (degrees) |
| --- | --- |
| C1-N2-C3 | 115.9 |
| C1-N2-C9 | 113.6 |
| C3-N2-C9 | 115.3 |
| N2-C3-C4 | 120.9 |
| N2-C3-C8 | 121.0 |
| C4-C3-C8 | 118.2 |
| C3-C4-C5 | 120.6 |
| C4-C5-C6 | 120.9 |
| C5-C6-C7 | 118.7 |
| C6-C7-C8 | 120.9 |
| C7-C8-C3 | 120.6 |
| N2-C9-C10 | 118.5 |
| N2-C9-C11 | 120.0 |
| C10-C9-C11 | 59.9 |